Conformers (computed, isolated molecules, atoms numbered as in the SMILES, hydrogens last, ±0.4 kJ/mol)

O=C(O)c1nsc(OC[C@@H](O)[C@@H]2CNN[C@@H]3CCCN[C@H]3C2)n1

conformer: shape, energy above the lowest (kJ/mol)
1: O1-C2-O3-H24 180°; O1-C2-C4-N5 -178°; S6-C7-O8-C9 -174°; C7-O8-C9-C10 -66°; O8-C9-C10-O11 106°; N15 on C16 equatorial; C22 on C21 equatorial; hydrogen bond O3-H···N5 2.09 Å; hydrogen bond O11-H···N23 2.04 Å, 0.00
2: O1-C2-O3-H24 0°; O1-C2-C4-N5 173°; S6-C7-O8-C9 -179°; C7-O8-C9-C10 79°; O8-C9-C10-O11 73°; N15 on C16 equatorial; C22 on C21 equatorial, 10.25
3: O1-C2-O3-H24 0°; O1-C2-C4-N5 3°; S6-C7-O8-C9 180°; C7-O8-C9-C10 175°; O8-C9-C10-O11 168°, 12.06
4: O1-C2-O3-H24 0°; O1-C2-C4-N5 -5°; S6-C7-O8-C9 171°; C7-O8-C9-C10 70°; O8-C9-C10-O11 -95°; hydrogen bond O11-H···N23 1.93 Å, 24.33
5: O1-C2-O3-H24 0°; O1-C2-C4-N5 -1°; S6-C7-O8-C9 1°; C7-O8-C9-C10 179°; O8-C9-C10-O11 -67°, 24.38

O=C(O)c1nsc(OC[C@@H](O)[C@H]2CNN[C@@H]3CCCN[C@H]3C2)n1

1: O1-C2-O3-H24 0°; O1-C2-C4-N5 2°; S6-C7-O8-C9 178°; C7-O8-C9-C10 -175°; O8-C9-C10-O11 60°; N15 on C16 equatorial; C22 on C21 equatorial, 0.00
2: O1-C2-O3-H24 -180°; O1-C2-C4-N5 0°; S6-C7-O8-C9 178°; C7-O8-C9-C10 -174°; O8-C9-C10-O11 60°; N15 on C16 equatorial; C22 on C21 equatorial; hydrogen bond O3-H···N23 2.05 Å, 4.98
3: O1-C2-O3-H24 0°; O1-C2-C4-N5 169°; S6-C7-O8-C9 -180°; C7-O8-C9-C10 76°; O8-C9-C10-O11 79°, 9.27
4: O1-C2-O3-H24 0°; O1-C2-C4-N5 -1°; S6-C7-O8-C9 -1°; C7-O8-C9-C10 -178°; O8-C9-C10-O11 61°; N15 on C16 equatorial; C22 on C21 equatorial, 9.71
5: O1-C2-O3-H24 0°; O1-C2-C4-N5 -2°; S6-C7-O8-C9 7°; C7-O8-C9-C10 87°; O8-C9-C10-O11 58°; N15 on C16 equatorial; C22 on C21 equatorial, 10.19